Conformers (calculated, gas phase, atoms numbered as in the SMILES, hydrogens last, from a machine-learned potential, ±0.4 kJ/mol):

C=CC(=C)/C=C/F

conformer: shape | ΔE (kJ/mol)
1: C1-C2-C3-C4 174°; C2-C3-C5-C6 134° | 0.00
2: C1-C2-C3-C4 -156°; C2-C3-C5-C6 23° | 4.40
3: C1-C2-C3-C4 -36°; C2-C3-C5-C6 138° | 10.96

C=CC(=C)/C=C\F

1: C1-C2-C3-C4 173°; C2-C3-C5-C6 145° | 0.00
2: C1-C2-C3-C4 43°; C2-C3-C5-C6 7° | 4.66
3: C1-C2-C3-C4 168°; C2-C3-C5-C6 -48° | 5.95
4: C1-C2-C3-C4 37°; C2-C3-C5-C6 179° | 9.18